Isomers, computed (gas phase, 298.15 K)

C8H15N3S (±0.02 eV)

| isomer | ΔH relative to the lowest isomer listed (eV) |
| --- | --- |
| CN(C)c1nnsc1C(C)(C)C | 0.572 |
| C1C[C@@H]2N[C@@H]3NCS[C@@H]3[C@H]2CN1 | 0.000 |

C13H19N3O3 (±0.013 eV)

| isomer | ΔH relative to the lowest isomer listed (eV) |
| --- | --- |
| Cc1cnc(NC(=O)[C@@]23CNCC[C@H]2CCCO3)o1 | 0.055 |
| Cc1cnc(NC(=O)[C@@]23CNCC[C@@H]2CCCO3)o1 | 0.000 |

C4H4F2N2O3 (±0.009 eV)

| isomer | ΔH relative to the lowest isomer listed (eV) |
| --- | --- |
| O=C(CC(F)F)/N=C/[N+](=O)[O-] | 0.068 |
| O=C(CC(F)F)/N=C\[N+](=O)[O-] | 0.000 |